**Computed bond dissociation enthalpy by substituent (gas phase, 298.15 K, machine-learned potential, ±0.6 kcal/mol)**

substituent: molecule, product, bond dissociation enthalpy (kcal/mol)
- benzyl: CC(=O)NCOC(=O)C(O)Cc1ccccc1, CC(=O)N[CH]OC(=O)C(O)Cc1ccccc1 + [H], 98.9
- methylthio: CSC(O)C(=O)OCNC(C)=O, CSC(O)C(=O)O[CH]NC(C)=O + [H], 98.9
- ethyl: CCC(O)C(=O)OCNC(C)=O, CCC(O)C(=O)O[CH]NC(C)=O + [H], 99.8
- methylsulfonyl: CC(=O)NCOC(=O)C(O)S(C)(=O)=O, CC(=O)N[CH]OC(=O)C(O)S(C)(=O)=O + [H], 100.0
- vinyl: C=CC(O)C(=O)OCNC(C)=O, C=CC(O)C(=O)O[CH]NC(C)=O + [H], 100.1

- acetamido: CC(=O)NC(N)C(=O)OCC(N)=O, CC(=O)N[CH]C(=O)OCC(N)=O + [NH2], 76.8
- ethyl: CCC(N)C(=O)OCC(N)=O, CC[CH]C(=O)OCC(N)=O + [NH2], 80.1
- aminomethyl: NCC(N)C(=O)OCC(N)=O, NC[CH]C(=O)OCC(N)=O + [NH2], 85.6
- methylsulfonyl: CS(=O)(=O)C(N)C(=O)OCC(N)=O, CS(=O)(=O)[CH]C(=O)OCC(N)=O + [NH2], 88.9
- nitro: NC(=O)COC(=O)C(N)[N+](=O)[O-], NC(=O)COC(=O)[CH][N+](=O)[O-] + [NH2], 91.0

- H: CN(C=O)Cc1cccs1, CN([C]=O)Cc1cccs1 + [H], 94.3
- 4-fluorophenyl: O=CN(Cc1ccc(F)cc1)Cc1cccs1, O=[C]N(Cc1ccc(F)cc1)Cc1cccs1 + [H], 94.3
- nitro: O=CN(Cc1cccs1)C[N+](=O)[O-], O=[C]N(Cc1cccs1)C[N+](=O)[O-] + [H], 94.8
- bromo: O=CN(CBr)Cc1cccs1, O=[C]N(CBr)Cc1cccs1 + [H], 94.9
- hydroxymethyl: O=CN(CCO)Cc1cccs1, O=[C]N(CCO)Cc1cccs1 + [H], 95.3